Isomers, computed (isolated molecules, 298.15 K, ±0.2 kcal/mol)

C11H18BrN3O2

{"isomer": "NC[C@H]1C[C@]23[C@H](CC[C@H]2[C@H](Br)[C@H]3[N+](=O)[O-])CN1", "relative_enthalpy_kcal_per_mol": 0.0}
{"isomer": "NC[C@H]1C[C@]23[C@H](CC[C@H]2[C@H](Br)[C@@H]3[N+](=O)[O-])CN1", "relative_enthalpy_kcal_per_mol": 3.3}
{"isomer": "NC[C@H]1C[C@]23[C@@H](CC[C@H]2[C@@H](Br)[C@H]3[N+](=O)[O-])CN1", "relative_enthalpy_kcal_per_mol": 4.5}
{"isomer": "NC[C@H]1C[C@@]23[C@H](CC[C@H]2[C@H](Br)[C@H]3[N+](=O)[O-])CN1", "relative_enthalpy_kcal_per_mol": 21.7}

C2H5NO2

{"isomer": "NC(=O)CO", "relative_enthalpy_kcal_per_mol": 0.0}
{"isomer": "N=C(O)CO", "relative_enthalpy_kcal_per_mol": 12.9}
{"isomer": "C/C(O)=N/O", "relative_enthalpy_kcal_per_mol": 36.2}
{"isomer": "C[C@H](O)N=O", "relative_enthalpy_kcal_per_mol": 59.8}

C8H10BrNOS

{"isomer": "C[S@](=O)[C@H](Br)Cc1ccncc1", "relative_enthalpy_kcal_per_mol": 0.0}
{"isomer": "C[S@](=O)[C@@H](Br)Cc1ccncc1", "relative_enthalpy_kcal_per_mol": 0.6}

C9H9BrS

{"isomer": "Br/C=C\\[C@H]1C[C@H]1c1cccs1", "relative_enthalpy_kcal_per_mol": 0.0}
{"isomer": "Br/C=C\\[C@H]1C[C@@H]1c1cccs1", "relative_enthalpy_kcal_per_mol": 0.2}
{"isomer": "Br/C=C/[C@H]1C[C@H]1c1cccs1", "relative_enthalpy_kcal_per_mol": 1.2}
{"isomer": "Br/C=C/[C@H]1C[C@@H]1c1cccs1", "relative_enthalpy_kcal_per_mol": 1.8}